# Computed heats of reaction (gas phase, 298.15 K, from a machine-learned potential, ±0.03 eV)

reaction: reaction enthalpy (eV); Gibbs energy of reaction (eV)
CC(=O)ONCCl + C -> CC + O=CONCCl: 0.466; 0.460
CC(=O)ONCCl + ClCl -> CC(=O)ONC(Cl)Cl + Cl: -1.081; -1.056
CC(=O)ONCCl + ClCl -> O=C(CCl)ONCCl + Cl: -0.950; -0.908
CC(=O)ONCCl + O -> CC(=O)ONCO + Cl: 0.136; 0.173
CC(=O)ONCN(C)C + C -> CC + CN(C)CNOC=O: 0.410; 0.417
CC(=O)ONCN(C)C + ClCl -> CC(=O)ONC(Cl)N(C)C + Cl: -1.473; -1.439
CC(=O)ONCN(C)C + ClCl -> CC(=O)ONCN(C)CCl + Cl: -1.485; -1.463
CC(=O)ONCP(C)C + C -> CC + CP(C)CNOC=O: 0.449; 0.440
CC(=O)ONCP(C)C + ClCl -> CC(=O)ONCP(C)CCl + Cl: -1.101; -1.069
CC(=O)ONCP(C)C + ClCl -> CC(=O)ONC(Cl)P(C)C + Cl: -1.410; -1.380
CC(=O)ONCS + C -> CC + O=CONCS: 0.448; 0.444
CC(=O)ONCS + ClCl -> CC(=O)ONC(S)Cl + Cl: -1.214; -1.191
CC(=O)ONCS + ClCl -> O=C(CCl)ONCS + Cl: -0.989; -0.938
CC(=O)ONCS(C)(=O)=O + C -> CC + CS(=O)(=O)CNOC=O: 0.510; 0.441
CC(=O)ONCS(C)(=O)=O + ClCl -> CC(=O)ONCS(=O)(=O)CCl + Cl: -1.015; -0.990
CC(=O)ONCS(C)(=O)=O + ClCl -> CS(=O)(=O)CNOC(=O)CCl + Cl: -0.902; -0.899
CC(=O)ONCS(C)=O + ClCl -> CC(=O)ONCS(=O)CCl + Cl: -1.050; -1.066
CC(=O)ONCS(C)=O + C -> CC + CS(=O)CNOC=O: 0.451; 0.382
CC(=O)ONCS(C)=O + ClCl -> CC(=O)ONC(Cl)S(C)=O + Cl: -1.205; -1.237
CC(=O)ONC[SiH3] + ClCl -> O=C(CCl)ONC[SiH3] + Cl: -0.967; -0.927
CC(=O)ONC[SiH3] + C -> CC + O=CONC[SiH3]: 0.449; 0.443
CC(=O)ONC[SiH3] + ClCl -> CC(=O)ONC([SiH3])Cl + Cl: -1.370; -1.331
CC(=O)ONCc1ccc(C#N)cc1 + ClCl -> CC(=O)ONCc1ccc(C#N)cc1Cl + Cl: -1.262; -1.222
CC(=O)ONCc1ccc(C#N)cc1 + C -> CNOC(C)=O + Cc1ccc(C#N)cc1: 0.159; 0.002
CC(=O)ONCc1ccc(C#N)cc1 + O[N+](=O)[O-] -> CC(=O)ONCc1ccc(C#N)c([N+](=O)[O-])c1 + O: -1.058; -0.961
CC(=O)ONCc1ccc(C#N)cc1 + ClCl -> N#Cc1ccc(CNOC(=O)CCl)cc1 + Cl: -0.952; -0.906
CC(=O)ONCc1ccc(Cl)cc1 + O[N+](=O)[O-] -> CC(=O)ONCc1ccc(Cl)c([N+](=O)[O-])c1 + O: -0.990; -0.928
CC(=O)ONCc1ccc(Cl)cc1 + ClCl -> CC(=O)ONCc1ccc(Cl)c(Cl)c1 + Cl: -1.154; -1.127
CC(=O)ONCc1ccc(Cl)cc1 + ClCl -> O=C(CCl)ONCc1ccc(Cl)cc1 + Cl: -0.969; -0.919
CC(=O)ONCc1ccc(Cl)cc1 + C -> CNOC(C)=O + Cc1ccc(Cl)cc1: 0.188; 0.028
CC(=O)ONCc1ccc(N)cc1 + ClCl -> CC(=O)ONC(Cl)c1ccc(N)cc1 + Cl: -1.312; -1.283
CC(=O)ONCc1ccc(N)cc1 + O[N+](=O)[O-] -> CC(=O)ONCc1ccc(N)c([N+](=O)[O-])c1 + O: -1.428; -1.335
CC(=O)ONCc1ccc(N)cc1 + O[N+](=O)[O-] -> CC(=O)ONCc1ccc(N)cc1[N+](=O)[O-] + O: -1.287; -1.191
CC(=O)ONCc1ccc(N)cc1 + ClCl -> Nc1ccc(CNOC(=O)CCl)cc1 + Cl: -0.990; -0.939
CC(=O)ONCc1ccc([N+](=O)[O-])cc1 + 3 [H][H] -> CC(=O)ONCc1ccc(N)cc1 + 2 O: -4.757; -4.620
CC(=O)ONCc1ccc([N+](=O)[O-])cc1 + ClCl -> CC(=O)ONC(Cl)c1ccc([N+](=O)[O-])cc1 + Cl: -1.295; -1.261
CC(=O)ONCc1ccc([N+](=O)[O-])cc1 + ClCl -> O=C(CCl)ONCc1ccc([N+](=O)[O-])cc1 + Cl: -0.951; -0.904
CC(=O)ONCc1ccc([N+](=O)[O-])cc1 + O[N+](=O)[O-] -> CC(=O)ONCc1ccc([N+](=O)[O-])c([N+](=O)[O-])c1 + O: -0.826; -0.756
CC(=O)ONCc1ccco1 + O[N+](=O)[O-] -> CC(=O)ONCc1ccc([N+](=O)[O-])o1 + O: -1.052; -0.968
CC(=O)ONCc1ccco1 + C -> CC + O=CONCc1ccco1: 0.458; 0.447
CC(=O)ONCc1ccco1 + ClCl -> CC(=O)ONCc1cc(Cl)co1 + Cl: -1.134; -1.104
CC(=O)ONCc1ccco1 + O[N+](=O)[O-] -> CC(=O)ONCc1occc1[N+](=O)[O-] + O: -1.219; -1.131